Interaction energies (calculated, isolated molecules, molecules kept rigid in the shapes that they have in contact, zero with the same shapes far apart, ±0.4 kJ/mol)

C[S@@](=O)CCF and CBr (bromomethane), S···Br:

distance (Å)	energy (kJ/mol)
3.41	-10.8
3.61	-19.9
3.81	-22.0
4.01	-20.9
4.21	-18.5
4.51	-14.5
4.81	-11.1
5.31	-7.1
5.81	-4.6
6.81	-2.3
7.81	-1.3
9.81	-0.5

c1ccsc1 (thiophene) and C#N (hydrogen cyanide), S···C:

distance (Å)	energy (kJ/mol)
3.27	-10.0
3.47	-16.1
3.67	-17.5
3.87	-16.7
4.07	-14.9
4.37	-11.9
4.67	-9.2
5.17	-6.0
5.67	-3.9
6.67	-1.7
7.67	-0.9
9.67	-0.3

N#CC[C@@H](O)Cl and N (ammonia), H···N:

distance (Å)	energy (kJ/mol)
1.40	-18.1
1.60	-44.3
1.80	-49.9
2.00	-46.9
2.20	-40.8
2.50	-31.2
2.80	-23.1
3.30	-14.1
3.80	-8.9
4.80	-4.1
5.80	-2.0
7.80	-0.8